## Electron affinities of radicals (calculated, gas phase, 298.15 K, ±3 kJ/mol)

radical: anion; electron affinity (kJ/mol)
[O]C(=O)CNC(=O)c1cccc(C(F)(F)F)c1: O=C([O-])CNC(=O)c1cccc(C(F)(F)F)c1; 418
O=C(O)[CH]NC(=O)c1cccc(C(F)(F)F)c1: O=C(O)[CH-]NC(=O)c1cccc(C(F)(F)F)c1; 206
O=C(O)C[N]C(=O)c1cccc(C(F)(F)F)c1: O=C(O)C[N-]C(=O)c1cccc(C(F)(F)F)c1; 398